## Conformers, calculated (isolated molecules, atoms numbered as in the SMILES, hydrogens last, from a machine-learned potential, ±0.1 kcal/mol)

### C=Cc1ccc2cc(C=O)oc2c1

{"conformer": "1", "shape": "C1-C2-C3-C4 2°; C7-C8-C9-O10 0°", "energy_above_the_lowest_kcal_per_mol": 0.00}
{"conformer": "2", "shape": "C1-C2-C3-C4 -180°; C7-C8-C9-O10 1°", "energy_above_the_lowest_kcal_per_mol": 0.23}
{"conformer": "3", "shape": "C1-C2-C3-C4 1°; C7-C8-C9-O10 -180°", "energy_above_the_lowest_kcal_per_mol": 0.39}

### CCOc1cc(/N=C(/C=N/O)c2ccccc2)ncc1NC(C)=O

{"conformer": "1", "shape": "C1-C2-O3-C4 -178°; C2-O3-C4-C5 -2°; C5-C6-N7-C8 67°; N7-C8-C9-N10 -176°; C9-N10-O11-H32 -178°", "energy_above_the_lowest_kcal_per_mol": 0.00}
{"conformer": "2", "shape": "C1-C2-O3-C4 176°; C2-O3-C4-C5 4°; C5-C6-N7-C8 -65°; N7-C8-C9-N10 176°; C9-N10-O11-H32 178°", "energy_above_the_lowest_kcal_per_mol": 0.09}
{"conformer": "3", "shape": "C1-C2-O3-C4 -78°; C2-O3-C4-C5 -4°; C5-C6-N7-C8 -131°; N7-C8-C9-N10 -175°; C9-N10-O11-H32 -179°", "energy_above_the_lowest_kcal_per_mol": 0.96}
{"conformer": "4", "shape": "C1-C2-O3-C4 180°; C2-O3-C4-C5 0°; C5-C6-N7-C8 -130°; N7-C8-C9-N10 -175°; C9-N10-O11-H32 180°", "energy_above_the_lowest_kcal_per_mol": 2.45}
{"conformer": "5", "shape": "C1-C2-O3-C4 -180°; C2-O3-C4-C5 -2°; C5-C6-N7-C8 -134°; N7-C8-C9-N10 31°; C9-N10-O11-H32 -178°", "energy_above_the_lowest_kcal_per_mol": 4.00}